## Reaction energies (calculated, isolated molecules, 298.15 K, ±1 kcal/mol)

reaction	type	ΔH (kcal/mol)
O=C(NC(S)c1ccccc1)c1ccccc1 + nitric acid (O[N+](=O)[O-]) → O=C(NC(S)c1ccccc1[N+](=O)[O-])c1ccccc1 + water (O)	nitration of the aromatic ring with nitric acid	-25.8
O=C(NC(S)c1ccccc1)c1ccccc1 + chlorine (ClCl) → O=C(NC(S)c1ccccc1)c1ccc(Cl)cc1 + hydrogen chloride (Cl)	chlorination of the aromatic ring	-28.9